## Electron affinities of radicals (computed, isolated molecules, 298.15 K, machine-learned potential, ±2 kJ/mol)

radical	anion	electron affinity (kJ/mol)
CC(C)C1CC[C](C#N)CC1	CC(C)C1CC[C-](C#N)CC1	125.7
O=C(OO)[C]1CCCO1	O=C(OO)[C-]1CCCO1	142.6
[O]OC(=O)C1CCCO1	O=C(O[O-])C1CCCO1	253.1
COc1ccc(C([O])C=CC=O)cc1	COc1ccc(C([O-])C=CC=O)cc1	273.6
[O]C(=O)c1ccnc(-c2ccccc2)n1	O=C([O-])c1ccnc(-c2ccccc2)n1	380.0
Cc1ccc(C(O)COP([O])(=O)O)cc1	Cc1ccc(C(O)COP(=O)([O-])O)cc1	457.5